Relaxed molecules, computed positions (Å). Atoms in no particular order

atom x y z
H1 1.850 -0.966 -0.280
O2 0.815 1.081 1.302
C3 1.223 -1.362 0.515
H4 -1.590 -0.628 -0.635
S5 0.078 -0.116 1.021
H6 1.823 -1.596 1.392
C7 -0.895 0.185 -0.442
F8 0.407 1.151 -2.495
H9 -1.907 2.443 -0.373
C10 -1.279 1.649 -0.722
H11 0.673 -2.241 0.191
O12 -0.792 -0.689 2.006
C13 -0.407 1.091 -1.477

Bonds of each atom but hydrogen, with their lengths:
O2: S5 1.434
C3: H1 1.087, S5 1.766, H6 1.088, H11 1.086
S5: O2 1.434, C3 1.766, C7 1.783, O12 1.434
C7: H4 1.087, S5 1.783, C10 1.539, C13 1.460
F8: C13 1.305
C10: C7 1.539, H9 1.071, C13 1.281
O12: S5 1.434
C13: C7 1.460, F8 1.305, C10 1.281

Double bonds: O2=S5, S5=O12, C10=C13

SMILES: CS(=O)(=O)[C@H]1C=C1F

Atoms in the order of the SMILES: C3, S5, O2, O12, C7, C10, C13, F8


atom x y z
H1 -3.213 -0.169 2.267
H2 2.553 0.481 -3.252
O3 -0.249 -0.017 0.937
C4 -2.133 -0.221 2.303
C5 1.754 0.442 -2.520
H6 0.977 -0.254 -2.827
N7 0.318 0.175 -0.354
Cl8 -1.673 -1.805 2.969
H9 2.038 -0.474 0.635
H10 -1.728 0.541 2.963
C11 1.556 -0.120 -0.267
O12 -2.284 0.058 -0.074
C13 -1.601 -0.049 0.899
O14 2.370 -0.012 -1.307
H15 1.312 1.424 -2.372

Bonds of each atom but hydrogen, with their lengths:
O3: N7 1.423, C13 1.353
C4: H1 1.082, Cl8 1.779, H10 1.086, C13 1.511
C5: H2 1.084, H6 1.087, O14 1.434, H15 1.087
N7: O3 1.423, C11 1.276
Cl8: C4 1.779
C11: N7 1.276, H9 1.082, O14 1.325
O12: C13 1.194
C13: O3 1.353, C4 1.511, O12 1.194
O14: C5 1.434, C11 1.325

Double bonds: N7=C11, O12=C13

SMILES: CO/C=N/OC(=O)CCl

Atoms in the order of the SMILES: C5, O14, C11, N7, O3, C13, O12, C4, Cl8


atom x y z
H1 -0.409 -0.369 1.596
H2 0.762 -0.313 -1.997
C3 -1.221 -0.471 0.882
Cl4 -2.846 0.731 2.698
H5 -1.361 -0.900 -2.274
O6 -1.698 -0.911 -1.375
H7 -1.688 1.643 0.875
H8 -1.745 -1.402 1.099
O9 2.379 1.344 -0.555
H10 3.236 -0.357 -1.494
H11 3.826 -0.014 0.212
C12 1.645 0.200 -0.079
H13 1.467 0.222 0.988
C14 -2.187 0.693 1.040
C15 3.034 0.076 -0.522
C16 0.537 -0.244 -0.937
H17 -3.029 0.602 0.362
C18 -0.701 -0.530 -0.519

Bonds of each atom but hydrogen, with their lengths:
C3: H1 1.086, H8 1.090, C14 1.521, C18 1.496
Cl4: C14 1.785
O6: H5 0.960, C18 1.368
O9: C12 1.440, C15 1.428
C12: O9 1.440, H13 1.082, C15 1.463, C16 1.470
C14: C3 1.521, Cl4 1.785, H7 1.086, H17 1.085
C15: O9 1.428, H10 1.083, H11 1.084, C12 1.463
C16: H2 1.086, C12 1.470, C18 1.338
C18: C3 1.496, O6 1.368, C16 1.338

Double bond: C16=C18

SMILES: O/C(=C/[C@H]1CO1)CCCl

Atoms in the order of the SMILES: O6, C18, C16, C12, C15, O9, C3, C14, Cl4


atom x y z
C1 1.239 0.589 -3.425
H2 -2.503 0.063 -0.509
C3 1.411 -1.841 2.325
C4 0.387 2.413 1.691
C5 0.401 -0.753 2.567
H6 0.349 -2.143 -1.629
C7 1.277 -0.706 -2.914
H8 1.101 2.036 2.420
C9 -1.208 -1.194 0.681
C10 -0.741 -0.290 -1.644
C11 0.212 1.445 -3.043
H12 0.045 3.401 1.986
H13 0.909 0.020 3.151
H14 0.173 2.452 -3.434
H15 -2.022 -1.368 1.390
H16 2.001 0.926 -4.112
H17 -1.565 1.676 -1.859
H18 -0.684 -2.142 0.556
H19 -2.353 -1.583 -1.087
C20 -0.214 -0.208 1.291
H21 -0.372 -1.136 3.236
C22 0.297 -1.139 -2.032
O23 1.789 -2.203 1.237
H24 0.562 0.022 0.559
C25 -0.767 1.006 -2.157
C26 -1.790 -0.747 -0.665
H27 0.824 2.447 0.693
O28 -1.584 1.270 3.040
H29 1.820 -2.304 3.240
H30 2.076 -1.376 -3.200
S31 -1.072 1.365 1.648

Bonds of each atom but hydrogen, with their lengths:
C1: C7 1.393, C11 1.390, H16 1.080
C3: C5 1.504, O23 1.207, H29 1.104
C4: H8 1.088, H12 1.086, H27 1.090, S31 1.797
C5: C3 1.504, H13 1.094, C20 1.518, H21 1.092
C7: C1 1.393, C22 1.388, H30 1.081
C9: H15 1.093, H18 1.090, C20 1.527, C26 1.533
C10: C22 1.396, C25 1.394, C26 1.506
C11: C1 1.390, H14 1.081, C25 1.391
C20: C5 1.518, C9 1.527, H24 1.091, S31 1.827
C22: H6 1.083, C7 1.388, C10 1.396
O23: C3 1.207
C25: C10 1.394, C11 1.391, H17 1.084
C26: H2 1.090, C9 1.533, C10 1.506, H19 1.093
O28: S31 1.486
S31: C4 1.797, C20 1.827, O28 1.486

Double bonds: C3=O23, O28=S31
Aromatic bonds: C1:C7, C1:C11, C7:C22, C10:C22, C10:C25, C11:C25

SMILES: C[S@](=O)[C@@H](CC=O)CCc1ccccc1

Atoms in the order of the SMILES: C4, S31, O28, C20, C5, C3, O23, C9, C26, C10, C22, C7, C1, C11, C25


atom x y z
C1 1.112 1.244 -2.581
H2 3.714 0.437 -0.895
H3 0.056 1.455 -2.519
C4 -2.630 -0.252 0.991
C5 -2.326 -0.273 2.504
H6 1.080 -1.381 0.892
C7 -0.831 -0.103 2.158
H8 -0.980 -0.253 -1.379
C9 -1.148 -0.607 0.727
C10 -0.479 0.054 -0.456
H11 -0.543 0.948 2.133
C12 1.735 0.437 -1.712
C13 1.001 -0.221 -0.602
H14 -2.845 0.761 0.647
H15 -2.793 0.486 3.125
C16 3.204 0.152 -1.814
H17 3.378 -0.914 -1.946
N18 1.678 -0.986 0.169
H19 -3.391 -0.926 0.606
H20 -0.624 1.136 -0.382
H21 -2.523 -1.254 2.933
H22 -1.039 -1.693 0.679
H23 3.637 0.695 -2.651
H24 1.661 1.714 -3.385
H25 -0.104 -0.653 2.754

Bonds of each atom but hydrogen, with their lengths:
C1: H3 1.079, C12 1.340, H24 1.081
C4: C5 1.543, C9 1.547, H14 1.091, H19 1.087
C5: C4 1.543, C7 1.544, H15 1.086, H21 1.089
C7: C5 1.544, C9 1.550, H11 1.090, H25 1.089
C9: C4 1.547, C7 1.550, C10 1.511, H22 1.093
C10: H8 1.094, C9 1.511, C13 1.512, H20 1.094
C12: C1 1.340, C13 1.485, C16 1.500
C13: C10 1.512, C12 1.485, N18 1.280
C16: H2 1.089, C12 1.500, H17 1.088, H23 1.088
N18: H6 1.018, C13 1.280

Double bonds: C1=C12, C13=N18

SMILES: C=C(C)C(=N)CC1CCC1

Atoms in the order of the SMILES: C1, C12, C16, C13, N18, C10, C9, C7, C5, C4


atom x y z
H1 1.527 -0.430 -0.121
Cl2 1.688 2.187 -1.590
H3 0.585 2.454 0.474
H4 -1.237 -0.715 -1.898
C5 1.327 1.748 0.115
C6 -0.897 -1.379 0.632
H7 -1.090 0.807 0.875
H8 2.257 1.887 0.659
O9 -1.893 -1.602 -0.362
H10 -1.422 -1.590 1.564
C11 -0.391 0.026 0.594
H12 -0.087 -2.098 0.501
O13 -1.205 -1.643 -1.633
C14 0.837 0.347 0.188

Bonds of each atom but hydrogen, with their lengths:
Cl2: C5 1.797
C5: Cl2 1.797, H3 1.085, H8 1.086, C14 1.486
C6: O9 1.425, H10 1.090, C11 1.494, H12 1.091
O9: C6 1.425, O13 1.446
C11: C6 1.494, H7 1.085, C14 1.333
O13: H4 0.966, O9 1.446
C14: H1 1.084, C5 1.486, C11 1.333

Double bond: C11=C14

SMILES: OOC/C=C/CCl

Atoms in the order of the SMILES: O13, O9, C6, C11, C14, C5, Cl2